Electron affinities of radicals, computed (gas phase, 298.15 K, machine-learned potential, ±0.019 eV)

radical	anion	electron affinity (eV)
[NH]C(CO)CC(F)(F)F	[NH-]C(CO)CC(F)(F)F	1.810
NC(C[O])CC(F)(F)F	NC(C[O-])CC(F)(F)F	2.417
[NH]C(CO)CCO	[NH-]C(CO)CCO	2.081
NC(C[O])CCO	NC(C[O-])CCO	2.788
NC(CO)CC[O]	NC(CO)CC[O-]	2.693
[NH]C(CO)CCl	[NH-]C(CO)CCl	1.877
NC(C[O])CCl	NC(C[O-])CCl	2.381